# Enthalpies of isomers, computed (gas phase, 298.15 K)

## C6H8BrNO (±0.4 kcal/mol)

isomer	relative enthalpy (kcal/mol)
CN(C)c1ccc(Br)o1	26.6
C#CCC[C@@H](Br)C(N)=O	22.3
CC(C)c1coc(Br)n1	9.1
CC(=O)C[C@@H](Br)CC#N	0.0

## C16H27F3N2OS (±0.3 kcal/mol)

isomer	relative enthalpy (kcal/mol)
CC(C)C[C@@H]1C[C@@H](CS[C@@H]2[C@@H]3CCN[C@@H](C(F)(F)F)C[C@H]32)ON1	11.2
CC(C)C[C@@H]1C[C@@H](CS[C@@H]2[C@H]3CCN[C@H](C(F)(F)F)C[C@@H]32)ON1	10.2
CC(C)C[C@@H]1C[C@@H](CS[C@@H]2[C@@H]3CCN[C@@H](C(F)(F)F)C[C@@H]32)ON1	1.5
CC(C)C[C@@H]1C[C@@H](CS[C@@H]2[C@@H]3CCN[C@H](C(F)(F)F)C[C@@H]32)ON1	0.0

## C11H14FN (±0.2 kcal/mol)

isomer	relative enthalpy (kcal/mol)
Cc1ccc(/C=C\N(C)CF)cc1	4.1
Cc1ccc(/C=C/N(C)CF)cc1	0.0

## C10H13F2N7O3S (±1 kcal/mol)

isomer	relative enthalpy (kcal/mol)
CCOCS(=O)(=O)c1nn[nH]c1N(C)c1cc(C(F)F)nnn1	43.2
CN(C[C@@H](O)C(F)F)c1ccnnc1S(=O)(=O)Nc1nnc[nH]1	0.0